# Conformers of COC[C@@H]1CC[C@@H]([Si](C)(C)C)C1 (computed, isolated molecules, atoms numbered as in the SMILES, hydrogens last, ±0.4 kJ/mol)

| conformer | shape | ΔE (kJ/mol) |
| --- | --- | --- |
| 1 | C1-O2-C3-C4 180°; O2-C3-C4-C5 -64°; C6-C7-Si8-C9 -177° | 0.0 |
| 2 | C1-O2-C3-C4 -179°; O2-C3-C4-C5 63°; C6-C7-Si8-C9 58° | 0.1 |
| 3 | C1-O2-C3-C4 -179°; O2-C3-C4-C5 -179°; C6-C7-Si8-C9 -177° | 0.2 |
| 4 | C1-O2-C3-C4 -179°; O2-C3-C4-C5 179°; C6-C7-Si8-C9 59° | 1.3 |
| 5 | C1-O2-C3-C4 -180°; O2-C3-C4-C5 60°; C6-C7-Si8-C9 63° | 1.4 |